Computed deprotonation enthalpy by substituent (gas phase, 298.15 K, machine-learned potential, ±3 kJ/mol):

substituent,molecule,product,deprotonation enthalpy (kJ/mol)
aminomethyl,CC(=O)NCNC(=O)c1cccc(CN)c1,CC(=O)NC[N-]C(=O)c1cccc(CN)c1,1437
trifluoromethyl,CC(=O)NCNC(=O)c1cccc(C(F)(F)F)c1,CC(=O)NC[N-]C(=O)c1cccc(C(F)(F)F)c1,1417
bromo,CC(=O)NCNC(=O)c1cccc(Br)c1,CC(=O)NC[N-]C(=O)c1cccc(Br)c1,1423
chloro,CC(=O)NCNC(=O)c1cccc(Cl)c1,CC(=O)NC[N-]C(=O)c1cccc(Cl)c1,1424
methylthio,CSc1cccc(C(=O)NCNC(C)=O)c1,CSc1cccc(C(=O)[N-]CNC(C)=O)c1,1436
isopropyl,CC(=O)NCNC(=O)c1cccc(C(C)C)c1,CC(=O)NC[N-]C(=O)c1cccc(C(C)C)c1,1442
ethynyl,C#Cc1cccc(C(=O)NCNC(C)=O)c1,C#Cc1cccc(C(=O)[N-]CNC(C)=O)c1,1430
acetoxy,CC(=O)NCNC(=O)c1cccc(OC(C)=O)c1,CC(=O)NC[N-]C(=O)c1cccc(OC(C)=O)c1,1431
methyl,CC(=O)NCNC(=O)c1cccc(C)c1,CC(=O)NC[N-]C(=O)c1cccc(C)c1,1445
methoxy,COc1cccc(C(=O)NCNC(C)=O)c1,COc1cccc(C(=O)[N-]CNC(C)=O)c1,1440
nitro,CC(=O)NCNC(=O)c1cccc([N+](=O)[O-])c1,CC(=O)NC[N-]C(=O)c1cccc([N+](=O)[O-])c1,1405
carboxy,CC(=O)NCNC(=O)c1cccc(C(=O)O)c1,CC(=O)NC[N-]C(=O)c1cccc(C(=O)O)c1,1424
vinyl,C=Cc1cccc(C(=O)NCNC(C)=O)c1,C=Cc1cccc(C(=O)[N-]CNC(C)=O)c1,1436
tert-butyl,CC(=O)NCNC(=O)c1cccc(C(C)(C)C)c1,CC(=O)NC[N-]C(=O)c1cccc(C(C)(C)C)c1,1442
cyclopropyl,CC(=O)NCNC(=O)c1cccc(C2CC2)c1,CC(=O)NC[N-]C(=O)c1cccc(C2CC2)c1,1443
ethyl,CCc1cccc(C(=O)NCNC(C)=O)c1,CCc1cccc(C(=O)[N-]CNC(C)=O)c1,1444
methylsulfonyl,CC(=O)NCNC(=O)c1cccc(S(C)(=O)=O)c1,CC(=O)NC[N-]C(=O)c1cccc(S(C)(=O)=O)c1,1408
dimethylamino,CC(=O)NCNC(=O)c1cccc(N(C)C)c1,CC(=O)NC[N-]C(=O)c1cccc(N(C)C)c1,1448
acetyl,CC(=O)NCNC(=O)c1cccc(C(C)=O)c1,CC(=O)NC[N-]C(=O)c1cccc(C(C)=O)c1,1428
amino,CC(=O)NCNC(=O)c1cccc(N)c1,CC(=O)NC[N-]C(=O)c1cccc(N)c1,1446